## Heats of reaction (calculated, isolated molecules, 298.15 K, ±0.8 kcal/mol)

| reaction | type | heat of reaction (kcal/mol) |
| --- | --- | --- |
| Cc1ccc(CCC(Br)C2CC2)cc1 + N (ammonia) -> Cc1ccc(CCC(N)C2CC2)cc1 + Br (hydrogen bromide) | exchange of bromine for amino | 5.1 |
| Cc1ccc(CCCBr)cc1 + C (methane) -> CCCBr + Cc1ccc(C)cc1 | exchange of groups with methane | 3.9 |
| Clc1ccc(C(Br)CCC2CCC2)cc1 + C (methane) -> BrCCCC1CCC1 + Cc1ccc(Cl)cc1 | exchange of groups with methane | 4.4 |
| Clc1ccc(C(Br)CCc2ccncc2)cc1 -> Clc1ccc(C=CCc2ccncc2)cc1 + Br (hydrogen bromide) | loss of hydrogen bromide | 15.4 |